## Conformers, calculated (gas phase, atoms numbered as in the SMILES, hydrogens last, ±0.4 kJ/mol)

### CCC[C@@H](O)OC

{"conformer": "1", "shape": "C1-C2-C3-C4 -178°; C2-C3-C4-O5 174°; C3-C4-O5-H16 54°; C3-C4-O6-C7 170°", "relative_energy_kj_per_mol": 0.0}
{"conformer": "2", "shape": "C1-C2-C3-C4 -61°; C2-C3-C4-O5 179°; C3-C4-O5-H16 54°; C3-C4-O6-C7 171°", "relative_energy_kj_per_mol": 1.5}
{"conformer": "3", "shape": "C1-C2-C3-C4 63°; C2-C3-C4-O5 56°; C3-C4-O5-H16 55°; C3-C4-O6-C7 170°", "relative_energy_kj_per_mol": 2.6}
{"conformer": "4", "shape": "C1-C2-C3-C4 -179°; C2-C3-C4-O5 -179°; C3-C4-O5-H16 -175°; C3-C4-O6-C7 -57°", "relative_energy_kj_per_mol": 5.7}
{"conformer": "5", "shape": "C1-C2-C3-C4 78°; C2-C3-C4-O5 168°; C3-C4-O5-H16 56°; C3-C4-O6-C7 171°", "relative_energy_kj_per_mol": 6.1}

### CCC[C@@H](O)OC(C)=O

{"conformer": "1", "shape": "C1-C2-C3-C4 178°; C2-C3-C4-O5 64°; C3-C4-O5-H18 -172°; C3-C4-O6-C7 176°; C4-O6-C7-C8 -179°; hydrogen bond O5-H···O9 2.14 Å", "relative_energy_kj_per_mol": 0.0}
{"conformer": "2", "shape": "C1-C2-C3-C4 -177°; C2-C3-C4-O5 177°; C3-C4-O5-H18 -173°; C3-C4-O6-C7 175°; C4-O6-C7-C8 -179°; hydrogen bond O5-H···O9 2.14 Å", "relative_energy_kj_per_mol": 0.4}
{"conformer": "3", "shape": "C1-C2-C3-C4 -61°; C2-C3-C4-O5 -178°; C3-C4-O5-H18 -172°; C3-C4-O6-C7 176°; C4-O6-C7-C8 180°; hydrogen bond O5-H···O9 2.16 Å", "relative_energy_kj_per_mol": 2.3}
{"conformer": "4", "shape": "C1-C2-C3-C4 -72°; C2-C3-C4-O5 75°; C3-C4-O5-H18 -173°; C3-C4-O6-C7 175°; C4-O6-C7-C8 -178°; hydrogen bond O5-H···O9 2.12 Å", "relative_energy_kj_per_mol": 5.9}
{"conformer": "5", "shape": "C1-C2-C3-C4 69°; C2-C3-C4-O5 166°; C3-C4-O5-H18 -173°; C3-C4-O6-C7 175°; C4-O6-C7-C8 -179°; hydrogen bond O5-H···O9 2.14 Å", "relative_energy_kj_per_mol": 7.1}

### CCC[C@@H](O)c1ccc(OC)cc1

{"conformer": "1", "shape": "C1-C2-C3-C4 -178°; C2-C3-C4-O5 175°; C3-C4-O5-H22 172°; C3-C4-C6-C7 -67°; C8-C9-O10-C11 -179°", "relative_energy_kj_per_mol": 0.0}
{"conformer": "2", "shape": "C1-C2-C3-C4 -180°; C2-C3-C4-O5 62°; C3-C4-O5-H22 174°; C3-C4-C6-C7 110°; C8-C9-O10-C11 1°", "relative_energy_kj_per_mol": 0.8}
{"conformer": "3", "shape": "C1-C2-C3-C4 63°; C2-C3-C4-O5 57°; C3-C4-O5-H22 174°; C3-C4-C6-C7 102°; C8-C9-O10-C11 -179°", "relative_energy_kj_per_mol": 2.4}
{"conformer": "4", "shape": "C1-C2-C3-C4 -63°; C2-C3-C4-O5 179°; C3-C4-O5-H22 174°; C3-C4-C6-C7 112°; C8-C9-O10-C11 -179°", "relative_energy_kj_per_mol": 2.5}
{"conformer": "5", "shape": "C1-C2-C3-C4 178°; C2-C3-C4-O5 -63°; C3-C4-O5-H22 -180°; C3-C4-C6-C7 85°; C8-C9-O10-C11 0°", "relative_energy_kj_per_mol": 3.1}

### CCC[C@@H](O)c1ccc([N+](=O)[O-])cc1

{"conformer": "1", "shape": "C1-C2-C3-C4 -179°; C2-C3-C4-O5 176°; C3-C4-O5-H23 180°; C3-C4-C6-C7 104°; C8-C9-N10-O11 -178°", "relative_energy_kj_per_mol": 0.0}
{"conformer": "2", "shape": "C1-C2-C3-C4 63°; C2-C3-C4-O5 59°; C3-C4-O5-H23 -178°; C3-C4-C6-C7 94°; C8-C9-N10-O11 -180°", "relative_energy_kj_per_mol": 1.1}
{"conformer": "3", "shape": "C1-C2-C3-C4 -64°; C2-C3-C4-O5 180°; C3-C4-O5-H23 -179°; C3-C4-C6-C7 107°; C8-C9-N10-O11 -178°", "relative_energy_kj_per_mol": 2.1}
{"conformer": "4", "shape": "C1-C2-C3-C4 177°; C2-C3-C4-O5 63°; C3-C4-O5-H23 -57°; C3-C4-C6-C7 77°; C8-C9-N10-O11 -179°", "relative_energy_kj_per_mol": 2.5}
{"conformer": "5", "shape": "C1-C2-C3-C4 -177°; C2-C3-C4-O5 177°; C3-C4-O5-H23 -50°; C3-C4-C6-C7 97°; C8-C9-N10-O11 180°", "relative_energy_kj_per_mol": 3.3}